## Conformers of C=CC[C@@H](C=O)/C=C\c1cccs1 (computed, gas phase, atoms numbered as in the SMILES, hydrogens last, ±0.004 eV)

conformer: shape | relative energy (eV)
1: C1-C2-C3-C4 -117°; C2-C3-C4-C5 175°; C3-C4-C5-O6 6°; C3-C4-C7-C8 119°; C7-C8-C9-C10 -38° | 0.000
2: C1-C2-C3-C4 114°; C2-C3-C4-C5 68°; C3-C4-C5-O6 8°; C3-C4-C7-C8 136°; C7-C8-C9-C10 34° | 0.008
3: C1-C2-C3-C4 -114°; C2-C3-C4-C5 -66°; C3-C4-C5-O6 -8°; C3-C4-C7-C8 138°; C7-C8-C9-C10 32° | 0.010
4: C1-C2-C3-C4 -119°; C2-C3-C4-C5 175°; C3-C4-C5-O6 5°; C3-C4-C7-C8 135°; C7-C8-C9-C10 36° | 0.011
5: C1-C2-C3-C4 -120°; C2-C3-C4-C5 -65°; C3-C4-C5-O6 138°; C3-C4-C7-C8 138°; C7-C8-C9-C10 41° | 0.053